Conformers of OB(O)c1ccnc(CN[C@H]2CCCC[C@H]3NCC[C@@H]32)c1, computed (gas phase, atoms numbered as in the SMILES, hydrogens last, from a machine-learned potential, ±0.1 kcal/mol)

conformer: shape | relative energy (kcal/mol)
1: H22-O1-B2-O3 0°; O1-B2-O3-H23 0°; O1-B2-C4-C5 -1°; N7-C8-C9-N10 -45°; C8-C9-N10-C11 161°; hydrogen bond N10-H···N7 2.26 Å | 0.00
2: H22-O1-B2-O3 176°; O1-B2-O3-H23 176°; O1-B2-C4-C5 149°; N7-C8-C9-N10 51°; C8-C9-N10-C11 67° | 0.25
3: H22-O1-B2-O3 175°; O1-B2-O3-H23 175°; O1-B2-C4-C5 -30°; N7-C8-C9-N10 -49°; C8-C9-N10-C11 165° | 0.84
4: H22-O1-B2-O3 0°; O1-B2-O3-H23 0°; O1-B2-C4-C5 178°; N7-C8-C9-N10 -113°; C8-C9-N10-C11 62° | 0.96
5: H22-O1-B2-O3 176°; O1-B2-O3-H23 176°; O1-B2-C4-C5 -27°; N7-C8-C9-N10 -146°; C8-C9-N10-C11 60° | 1.42